Proton affinities, computed (gas phase, 298.15 K, ±0.5 kcal/mol):

CS(=O)(=O)c1cnccc1[N+](=O)[O-]:

| ion formed | atom | proton affinity (kcal/mol) |
| --- | --- | --- |
| CS(=O)(=O)c1c[nH+]ccc1[N+](=O)[O-] | N | 204.9 |
| CS(=O)(=[OH+])c1cnccc1[N+](=O)[O-] | O | 189.8 |

CSc1ccncc1Br:

| ion formed | atom | proton affinity (kcal/mol) |
| --- | --- | --- |
| CSc1cc[nH+]cc1Br | N | 221.4 |
| C[SH+]c1ccncc1Br | S | 194.2 |

CSc1ccncc1C#N:

| ion formed | atom | proton affinity (kcal/mol) |
| --- | --- | --- |
| CSc1cc[nH+]cc1C#N | N | 217.5 |
| CSc1ccncc1C#[NH+] | N | 195.8 |
| C[SH+]c1ccncc1C#N | S | 187.9 |